# Calculated electron affinities of radicals (isolated molecules, 298.15 K, ±2 kJ/mol)

radical: anion; electron affinity (kJ/mol)
CC(C)(C)CC([NH])C[N+](=O)[O-]: CC(C)(C)CC([NH-])C[N+](=O)[O-]; 169.2
[CH2]C(=O)Oc1cc(S(C)=O)[nH]n1: [CH2-]C(=O)Oc1cc(S(C)=O)[nH]n1; 226.4
NC(=O)N1CC(S)[CH]C1=O: NC(=O)N1CC(S)[CH-]C1=O; 241.9
O=C[CH]SC[N+](=O)[O-]: O=C[CH-]SC[N+](=O)[O-]; 248.2
[CH2]S(=O)c1cc(OC(C)=O)n[nH]1: [CH2-]S(=O)c1cc(OC(C)=O)n[nH]1; 249.5
NC(=O)N1CC([S])CC1=O: NC(=O)N1CC([S-])CC1=O; 266.5
[NH]C(=O)N1CC(S)CC1=O: [NH-]C(=O)N1CC(S)CC1=O; 307.2
CC(=O)OC1=N[N]C(S(C)=O)=C1: CC(=O)Oc1cc(S(C)=O)[n-]n1; 352.0